Electron affinities of radicals, computed (gas phase, 298.15 K, from a machine-learned potential, ±0.5 kcal/mol):

radical                    anion                       electron affinity (kcal/mol)
[CH2]C(=O)Nc1ccc(Cl)cc1CO  [CH2-]C(=O)Nc1ccc(Cl)cc1CO  54.0
CC(=O)[N]c1ccc(Cl)cc1CO    CC(=O)[N-]c1ccc(Cl)cc1CO    73.6
O=C[N]C(=O)NF              O=C[N-]C(=O)NF              98.5
O=CNC(=O)[N]F              O=CNC(=O)[N-]F              81.5